Geometry, computed (gas phase, Å, at the energy minimum):

**CC(C)(c1c[nH]c(Cl)c1)[C@@H](N)S[C@@H]1CCCSC1, C13H21ClN2S2**

Rotational constants (GHz): 0.615, 0.144, 0.128

39
CC(C)(c1c[nH]c(Cl)c1)[C@@H](N)S[C@@H]1CCCSC1
C -0.23 -1.29 -1.55
C -0.92 -1.63 -0.23
C -2.34 -2.13 -0.54
C -0.14 -2.68 0.51
C -0.66 -3.79 1.15
N 0.38 -4.49 1.71
C 1.55 -3.84 1.43
Cl 3.04 -4.47 1.99
C 1.28 -2.72 0.70
C -1.07 -0.35 0.64
N -1.73 -0.67 1.89
S 0.52 0.55 0.93
C 0.38 1.92 -0.26
C 1.77 2.51 -0.46
C 1.80 3.65 -1.47
C 0.89 4.80 -1.08
S -0.84 4.30 -0.97
C -0.61 2.96 0.23
H -0.80 -0.54 -2.09
H 0.78 -0.92 -1.39
H -0.18 -2.19 -2.17
H -2.89 -1.36 -1.07
H -2.89 -2.37 0.36
H -2.28 -3.01 -1.18
H -1.67 -4.14 1.25
H 0.32 -5.35 2.22
H 2.00 -2.01 0.34
H -1.69 0.36 0.09
H -1.20 -1.39 2.37
H -1.76 0.14 2.49
H 0.03 1.51 -1.21
H 2.13 2.87 0.51
H 2.46 1.72 -0.77
H 1.49 3.27 -2.45
H 2.82 4.02 -1.57
H 1.20 5.23 -0.12
H 0.92 5.60 -1.82
H -1.60 2.53 0.39
H -0.27 3.37 1.18

**CC(C)(c1c[nH]c(Cl)c1)[C@@H](N)S[C@H]1CCCSC1, C13H21ClN2S2**

Rotational constants (GHz): 0.362, 0.292, 0.205

39
CC(C)(c1c[nH]c(Cl)c1)[C@@H](N)S[C@H]1CCCSC1
C 2.01 -1.59 2.50
C 1.67 -0.47 1.50
C 2.64 0.69 1.77
C 0.25 -0.03 1.70
C -0.19 1.27 1.82
N -1.56 1.25 1.94
C -1.99 -0.04 1.92
Cl -3.65 -0.40 2.04
C -0.91 -0.87 1.78
C 1.94 -1.00 0.07
N 1.21 -2.24 -0.20
S 1.63 0.19 -1.28
C -0.18 0.13 -1.52
C -0.68 1.56 -1.71
C -2.20 1.63 -1.88
C -2.69 0.85 -3.09
S -2.31 -0.91 -2.96
C -0.52 -0.75 -2.72
H 1.29 -2.41 2.46
H 3.00 -1.99 2.31
H 1.99 -1.20 3.51
H 3.67 0.34 1.68
H 2.49 1.07 2.77
H 2.49 1.50 1.05
H 0.35 2.20 1.82
H -2.15 2.05 2.09
H -0.95 -1.94 1.68
H 3.02 -1.13 -0.01
H 1.50 -2.96 0.45
H 1.45 -2.56 -1.12
H -0.61 -0.31 -0.62
H -0.20 1.99 -2.60
H -0.37 2.15 -0.86
H -2.50 2.67 -1.98
H -2.68 1.23 -0.98
H -2.25 1.25 -4.00
H -3.77 0.91 -3.18
H -0.06 -0.36 -3.62
H -0.16 -1.77 -2.56

**O=CN1[C@@H](F)[C@@H](C(F)(F)F)[C@@H](C(F)F)[C@@H]1C(=O)Nc1cnno1, C10H8F6N4O3**

Rotational constants (GHz): 0.479, 0.143, 0.138

31
O=CN1[C@@H](F)[C@@H](C(F)(F)F)[C@@H](C(F)F)[C@@H]1C(=O)Nc1cnno1
O 1.41 -2.51 -0.97
C 0.21 -2.31 -1.00
N -0.39 -1.26 -0.38
C -1.81 -1.11 -0.32
F -2.39 -2.19 0.32
C -1.97 0.18 0.47
C -3.33 0.37 1.11
F -3.40 1.59 1.66
F -3.61 -0.51 2.06
F -4.29 0.30 0.18
C -0.74 0.27 1.39
C -0.82 -0.41 2.74
F -0.92 -1.75 2.62
F 0.34 -0.15 3.40
C 0.35 -0.37 0.53
C 1.10 0.69 -0.27
O 0.78 1.86 -0.29
N 2.17 0.20 -0.97
C 2.95 0.99 -1.79
C 2.97 2.32 -2.08
N 4.00 2.48 -2.97
N 4.57 1.41 -3.23
O 3.90 0.36 -2.46
H -0.49 -2.96 -1.54
H -2.27 -1.08 -1.31
H -1.88 1.00 -0.25
H -0.50 1.31 1.57
H -1.64 -0.05 3.37
H 1.05 -0.96 1.11
H 2.31 -0.81 -0.98
H 2.36 3.12 -1.72

**O=CN1[C@@H](F)[C@H](C(F)(F)F)[C@@H](C(F)F)[C@@H]1C(=O)Nc1cnno1, C10H8F6N4O3**

Rotational constants (GHz): 0.409, 0.165, 0.152

31
O=CN1[C@@H](F)[C@H](C(F)(F)F)[C@@H](C(F)F)[C@@H]1C(=O)Nc1cnno1
O 1.92 -0.10 -2.37
C 1.64 0.92 -1.76
N 0.61 1.02 -0.88
C 0.23 2.30 -0.36
F -0.06 3.17 -1.39
C -1.02 2.03 0.47
C -0.68 1.97 1.94
F -0.22 3.15 2.37
F 0.26 1.06 2.19
F -1.75 1.67 2.67
C -1.58 0.70 -0.05
C -2.75 0.89 -0.99
F -2.37 1.61 -2.08
F -3.72 1.60 -0.36
C -0.41 -0.02 -0.73
C 0.03 -1.24 0.09
O -0.63 -1.67 1.02
N 1.19 -1.82 -0.33
C 1.72 -2.93 0.27
C 1.35 -3.71 1.33
N 2.31 -4.68 1.44
N 3.20 -4.56 0.57
O 2.84 -3.39 -0.25
H 2.21 1.85 -1.87
H 1.05 2.76 0.20
H -1.72 2.85 0.33
H -1.94 0.08 0.77
H -3.17 -0.05 -1.34
H -0.69 -0.39 -1.73
H 1.64 -1.45 -1.17
H 0.50 -3.64 1.99

**O=CN1[C@@H](F)[C@H](C(F)(F)F)[C@H](C(F)F)[C@@H]1C(=O)Nc1cnno1, C10H8F6N4O3**

Rotational constants (GHz): 0.377, 0.180, 0.165

31
O=CN1[C@@H](F)[C@H](C(F)(F)F)[C@H](C(F)F)[C@@H]1C(=O)Nc1cnno1
O 2.23 -1.86 1.32
C 2.35 -1.41 0.20
N 1.32 -0.90 -0.53
C 1.48 -0.57 -1.92
F 1.76 -1.72 -2.64
C 0.11 -0.05 -2.34
C 0.06 1.46 -2.22
F 0.83 2.00 -3.18
F -1.17 1.93 -2.37
F 0.54 1.90 -1.05
C -0.82 -0.90 -1.45
C -2.29 -0.56 -1.44
F -2.92 -1.47 -0.65
F -2.76 -0.75 -2.71
C -0.09 -1.02 -0.11
C -0.49 0.01 0.95
O -1.36 0.83 0.78
N 0.21 -0.10 2.12
C 0.00 0.74 3.18
C -0.85 1.77 3.42
N -0.56 2.20 4.69
N 0.36 1.54 5.22
O 0.78 0.53 4.24
H 3.31 -1.36 -0.33
H 2.31 0.11 -2.08
H -0.05 -0.28 -3.39
H -0.79 -1.90 -1.90
H -2.56 0.43 -1.11
H -0.24 -2.01 0.33
H 0.94 -0.81 2.18
H -1.61 2.21 2.81

**O=S(=O)(N[C@@H]1CN[C@@H]1CCO)[C@H]1CSc2nnccc2C1, C12H18N4O3S2**

Rotational constants (GHz): 0.458, 0.147, 0.140

39
O=S(=O)(N[C@@H]1CN[C@@H]1CCO)[C@H]1CSc2nnccc2C1
O -0.07 2.59 -2.00
S -0.73 1.65 -1.15
O -2.06 1.88 -0.67
N 0.24 1.34 0.12
C -0.29 1.30 1.46
C -0.28 2.54 2.36
N 0.26 1.72 3.50
C 0.55 0.59 2.56
C 2.04 0.38 2.35
C 2.91 1.62 2.25
O 2.75 2.21 0.95
C -0.78 0.10 -2.04
C 0.60 -0.28 -2.54
S 0.54 -1.65 -3.72
C -0.64 -2.70 -2.96
N -0.73 -3.88 -3.58
N -1.60 -4.79 -3.17
C -2.39 -4.50 -2.13
C -2.35 -3.29 -1.45
C -1.45 -2.33 -1.86
C -1.36 -1.00 -1.16
H 1.15 1.79 0.04
H -1.29 0.87 1.42
H -1.24 3.02 2.54
H 0.45 3.29 2.05
H -0.49 1.47 4.13
H 0.12 -0.36 2.88
H 2.21 -0.25 1.47
H 2.41 -0.18 3.21
H 3.95 1.34 2.39
H 2.62 2.33 3.03
H 3.24 3.03 0.93
H -1.44 0.31 -2.89
H 1.05 0.55 -3.09
H 1.25 -0.53 -1.70
H -3.07 -5.29 -1.85
H -3.02 -3.10 -0.63
H -2.35 -0.71 -0.81
H -0.72 -1.11 -0.28